**Electron affinities of radicals, calculated (isolated molecules, 298.15 K, ±0.5 kcal/mol)**

radical: anion; electron affinity (kcal/mol)
[S]c1ccccc1-c1ccccc1: [S-]c1ccccc1-c1ccccc1; 57.5
[S]c1ccccc1Br: [S-]c1ccccc1Br; 61.0